# Electron affinities of radicals (calculated, isolated molecules, 298.15 K, from a machine-learned potential, ±0.02 eV)

radical           anion              electron affinity (eV)
[CH2]C(=O)NCNCSC  [CH2-]C(=O)NCNCSC  1.534
CSCNC[O]          CSCNC[O-]          2.277